## Computed isomers (isolated molecules, 298.15 K)

### C16H24N6OS (±0.3 kcal/mol)

isomer,enthalpy above the lowest of these (kcal/mol)
CC(=O)[C@H]1CN[C@]2(CSc3cc(NN)ccn3)[C@H]1N[C@H]1CNC[C@H]12,0.0
CC(=O)[C@H]1CN[C@]2(CSc3cc(NN)ccn3)[C@H]3CNC[C@H]3N[C@H]12,0.7
CC(=O)[C@H]1CN[C@]2(CSc3cc(NN)ccn3)[C@@H]3CNC[C@@H]3N[C@H]12,1.1
CC(=O)[C@H]1CN[C@]2(CSc3cc(NN)ccn3)[C@H]3CNC[C@@H]3N[C@@H]12,31.2

### C9H14N2 (±0.5 kcal/mol)

isomer,enthalpy above the lowest of these (kcal/mol)
CC(C)c1cnccc1CN,0.0
c1[nH]nc2c1CCCCCC2,5.1
CCc1cncc(N(C)C)c1,8.9
N#CC[C@H]1CCC=C[C@@H]1CN,9.2
C=C[C@H](CC)N/C=C\CC#N,30.3
C/N=C(/CC#N)CC1CCC1,33.5

### C10H16N2O2 (±0.6 kcal/mol)

isomer,enthalpy above the lowest of these (kcal/mol)
CC(=O)N[C@H]1C=CCC[C@@H]1NC(C)=O,0.0
C=C[C@]12CN[C@@H](C(N)=O)C[C@H]1CCO2,25.0
CN(C)[C@H]1C(=O)NC(=O)[C@@H]1C1CCC1,27.7
C#C[C@H](CCNC(C)=O)CNC(C)=O,34.1
C#CCN[C@H]1CCCCN1C(=O)OC,55.1
COC[C@H](C)c1cc(OC)c(C)nn1,60.6
C=CC[C@](C)(OCCC)c1ncon1,67.8
CC(C)[C@H]1CC[C@H](C#C[N+](=O)[O-])CN1,135.2

### C5H7FO (±0.3 kcal/mol)

isomer,enthalpy above the lowest of these (kcal/mol)
O=C(F)CC1CC1,0.0
C/C=C/C(=O)CF,7.6
C=CCC(=O)CF,11.8

### C14H20N6O2 (±0.3 kcal/mol)

isomer,enthalpy above the lowest of these (kcal/mol)
NCn1nnc2c(/C=N/O)cc(CCC3(NO)CCC3)cc21,0.0
NCn1nnc2c(/C=N\O)cc(CCC3(NO)CCC3)cc21,3.0

### C13H23NS (±0.2 kcal/mol)

isomer,enthalpy above the lowest of these (kcal/mol)
C1CN[C@H]2[C@H](C1)CC[C@H]1CCSCC[C@@H]12,0.0
C1CN[C@H]2[C@H](C1)CC[C@@H]1CCSCC[C@@H]12,0.9
C1CN[C@H]2[C@@H](C1)CC[C@H]1CCSCC[C@H]12,3.2
C1CN[C@H]2[C@H](C1)CC[C@@H]1CCSCC[C@H]12,3.7